Computed tautomeric equilibria (isolated molecules, 298.15 K, ±0.9 to 1.9 kJ/mol)

| tautomer A | tautomer B | ΔH (A to B) (kJ/mol) | ΔG (A to B) (kJ/mol) |
| --- | --- | --- | --- |
| CC(C)CC=CC=C(O)O | CC(C)CC=CCC(=O)O | -87 | -85 |
| CC(C)CC=C=[N+]([O-])O | CC(C)CC=C[N+](=O)[O-] | -161 | -158 |
| CC=CC=C(N)O | CC=CCC(N)=O | -80 | -80 |
| CC=CCC(=N)O | CC=CCC(N)=O | -46 | -48 |
| CC=CC=CO | CC=CCC=O | -16 | -19 |
| C=C(O)OCC=CC | CC=CCOC(C)=O | -108 | -110 |
| CCC=NC(C)=O | CC=CNC(C)=O | -25 | -26 |
| C=C(O)N=CCC | CC=CNC(C)=O | -90 | -94 |
| CC=CN=C(C)O | CC=CNC(C)=O | -48 | -49 |
| CCC=S | CC=CS | -5 | -5 |